Conformers (computed, isolated molecules, atoms numbered as in the SMILES, hydrogens last, machine-learned potential, ±0.4 kJ/mol):

**CS/C(O)=C\C(=O)C[Si](C)(C)C**

conformer,shape,relative energy (kJ/mol)
1,C1-S2-C3-O4 139°; S2-C3-O4-H16 -18°; C3-C5-C6-O7 -5°; C5-C6-C8-Si9 -89°; C6-C8-Si9-C10 64°,0.00
2,C1-S2-C3-O4 -137°; S2-C3-O4-H16 17°; C3-C5-C6-O7 0°; C5-C6-C8-Si9 -92°; C6-C8-Si9-C10 57°,0.08
3,C1-S2-C3-O4 -136°; S2-C3-O4-H16 17°; C3-C5-C6-O7 0°; C5-C6-C8-Si9 -87°; C6-C8-Si9-C10 -176°,0.10
4,C1-S2-C3-O4 3°; S2-C3-O4-H16 -180°; C3-C5-C6-O7 -180°; C5-C6-C8-Si9 178°; C6-C8-Si9-C10 -179°,10.04

**O/N=C/c1nc2c([nH]1)CCCCCC2**

conformer,shape,relative energy (kJ/mol)
1,H15-O1-N2-C3 180°; N2-C3-C4-N5 179°,0.00
2,H15-O1-N2-C3 -180°; N2-C3-C4-N5 180°,7.69
3,H15-O1-N2-C3 -180°; N2-C3-C4-N5 -179°,15.24
4,H15-O1-N2-C3 -180°; N2-C3-C4-N5 0°,23.44
5,H15-O1-N2-C3 -180°; N2-C3-C4-N5 1°,31.15

**O/N=C\c1nc2c([nH]1)CCCCCC2**

conformer,shape,relative energy (kJ/mol)
1,H15-O1-N2-C3 -180°; N2-C3-C4-N5 180°; hydrogen bond N8-H···O1 2.08 Å,0.00
2,H15-O1-N2-C3 180°; N2-C3-C4-N5 -179°; hydrogen bond N8-H···O1 2.08 Å,1.90
3,H15-O1-N2-C3 180°; N2-C3-C4-N5 179°; hydrogen bond N8-H···O1 2.09 Å,7.88
4,H15-O1-N2-C3 0°; N2-C3-C4-N5 0°; hydrogen bond O1-H···N5 1.78 Å,10.47
5,H15-O1-N2-C3 -1°; N2-C3-C4-N5 1°; hydrogen bond O1-H···N5 1.78 Å,12.10

**C=C[C@H](CN)N/C=C/P(C)C**

conformer,shape,relative energy (kJ/mol)
1,C1-C2-C3-C4 -111°; C2-C3-C4-N5 -66°; C3-C4-N5-H18 79°; C2-C3-N6-C7 -68°; C3-N6-C7-C8 -12°,0.00
2,C1-C2-C3-C4 -24°; C2-C3-C4-N5 -67°; C3-C4-N5-H18 71°; C2-C3-N6-C7 -69°; C3-N6-C7-C8 -10°,1.23
3,C1-C2-C3-C4 -122°; C2-C3-C4-N5 -62°; C3-C4-N5-H18 175°; C2-C3-N6-C7 -153°; C3-N6-C7-C8 -13°,6.47
4,C1-C2-C3-C4 -111°; C2-C3-C4-N5 -60°; C3-C4-N5-H18 -54°; C2-C3-N6-C7 -154°; C3-N6-C7-C8 -12°,8.20
5,C1-C2-C3-C4 -6°; C2-C3-C4-N5 -178°; C3-C4-N5-H18 80°; C2-C3-N6-C7 66°; C3-N6-C7-C8 149°,9.45

**C=C[C@H](CN)N/C=C\P(C)C**

conformer,shape,relative energy (kJ/mol)
1,C1-C2-C3-C4 -121°; C2-C3-C4-N5 172°; C3-C4-N5-H18 57°; C2-C3-N6-C7 -75°; C3-N6-C7-C8 148°,0.00
2,C1-C2-C3-C4 -5°; C2-C3-C4-N5 178°; C3-C4-N5-H18 72°; C2-C3-N6-C7 63°; C3-N6-C7-C8 143°,1.16
3,C1-C2-C3-C4 -110°; C2-C3-C4-N5 67°; C3-C4-N5-H18 177°; C2-C3-N6-C7 -61°; C3-N6-C7-C8 -150°,1.30
4,C1-C2-C3-C4 0°; C2-C3-C4-N5 173°; C3-C4-N5-H18 59°; C2-C3-N6-C7 -83°; C3-N6-C7-C8 149°,1.92
5,C1-C2-C3-C4 -117°; C2-C3-C4-N5 -66°; C3-C4-N5-H18 166°; C2-C3-N6-C7 -169°; C3-N6-C7-C8 -142°,3.80

**C=C[C@H]1C[C@H](CO)[C@H]1OC**

conformer,shape,relative energy (kJ/mol)
1,C1-C2-C3-C4 131°; C4-C5-C6-O7 -173°; C5-C6-O7-H20 37°; C5-C8-O9-C10 179°,0.00
2,C1-C2-C3-C4 131°; C4-C5-C6-O7 -51°; C5-C6-O7-H20 -178°; C5-C8-O9-C10 -179°,0.77
3,C1-C2-C3-C4 131°; C4-C5-C6-O7 -51°; C5-C6-O7-H20 -76°; C5-C8-O9-C10 179°,2.64
4,C1-C2-C3-C4 130°; C4-C5-C6-O7 67°; C5-C6-O7-H20 63°; C5-C8-O9-C10 180°,4.26
5,C1-C2-C3-C4 125°; C4-C5-C6-O7 -166°; C5-C6-O7-H20 -59°; C5-C8-O9-C10 -172°,9.28